Calculated binding of pairs of molecules (gas phase, best geometry found, against the relaxed molecules far apart, machine-learned potential, ±0.1 kcal/mol)

pair: interaction energy (kcal/mol); closest contact
NC(=S)CS with Cc1ccccc1: -6.3; H···C 2.64 Å
C/[N+]([O-])=C/CN with O=c1cc[nH]c(=O)[nH]1: -14.6; O···H 1.74 Å